Bond dissociation enthalpies of COC1CC1N(C)C, calculated (gas phase, 298.15 K, some bonds left out, ±0.02 eV):

bond: radicals formed, bond dissociation enthalpy (eV)
C-H: COC1[CH]C1N(C)C + [H], 4.794
C-H: CO[C]1CC1N(C)C + [H], 4.500
C-H: COC1C[C]1N(C)C + [H], 4.299
C-H: [CH2]OC1CC1N(C)C + [H], 4.201
C-O: C[O] + CN(C)C1[CH]C1, 4.117
C-H: [CH2]N(C)C1CC1OC + [H], 4.030
C-N: COC1[CH]C1 + C[N]C, 3.913
C-N: C[N]C1CC1OC + [CH3], 3.288